Computed forces (eV/Å, ±0.009) and positions (Å), a distorted molecule. Atoms in the order of the SMILES, hydrogens last

NC(=O)CC(=O)S

Energy above the relaxed shape: 1.35 eV

atom Fx Fy Fz x y z
N1 -0.10 -0.11 0.08 1.64 -0.48 0.80
C2 0.34 -0.02 0.03 0.38 -0.96 0.93
O3 -0.11 -0.01 0.01 0.12 -2.04 1.42
C4 0.44 0.43 -0.30 -0.74 -0.03 0.48
C5 5.48 3.58 -1.81 -0.49 0.73 -0.80
O6 -7.10 -4.31 1.65 0.73 1.47 -1.08
S7 1.13 0.26 0.59 -1.85 0.65 -1.93
H8 -0.05 0.14 -0.12 1.80 0.35 0.24
H9 -0.05 0.00 0.01 2.40 -1.09 1.03
H10 -0.01 0.03 -0.09 -1.65 -0.62 0.43
H11 0.01 0.00 0.03 -0.87 0.72 1.27
H12 0.01 0.03 -0.06 -1.27 1.44 -2.83